Calculated enthalpies of isomers of C19H30N2O3 (gas phase, 298.15 K, ±0.04 eV)

isomer: enthalpy above the lowest of these (eV)
- O=C(O)[C@H]1C[C@H]2CCCCC[C@]2(C(=O)C[C@H]2CC[C@H]3CCN[C@H]32)N1: 0.000
- O=C(N[C@]12CCC[C@H](C#CO)[C@@H]1CN[C@@H](O)C2)C1CCCCCC1: 1.807
- CCOc1cccc(CC[C@H]2C[C@H]3COCC[C@]3(CNO)CN2)c1: 2.644